**Bond dissociation enthalpies of CP(C)C=CCS (computed, isolated molecules, 298.15 K, from a machine-learned potential, ±0.019 eV)**

bond: radicals formed, bond dissociation enthalpy (eV)
C-P: methyl radical ([CH3]) + C[P]C=CCS, 3.034
C-P: C[P]C + [CH]=CCS, 3.688
C-C: [CH]=CP(C)C + [CH2]S, 4.072
C-S: [CH2]C=CP(C)C + sulfanyl radical ([SH]), 2.609
C-H: [CH2]P(C)C=CCS + hydrogen atom ([H]), 4.239
C-H: CP(C)[C]=CCS + hydrogen atom ([H]), 4.422
C-H: CP(C)C=[C]CS + hydrogen atom ([H]), 4.657
C-H: CP(C)C=C[CH]S + hydrogen atom ([H]), 3.538
S-H: CP(C)C=CC[S] + hydrogen atom ([H]), 3.801